## Computed electron affinities of radicals (isolated molecules, 298.15 K, from a machine-learned potential, ±0.5 kcal/mol)

radical	anion	electron affinity (kcal/mol)
CC(=O)C=CC([CH]C#N)C=O	CC(=O)C=CC(C=O)[CH-]C#N	50.5
[CH2]C(=O)c1cccc(C=CCO)c1	[CH2-]C(=O)c1cccc(C=CCO)c1	51.2
CC(=O)c1cccc(C=CC[O])c1	CC(=O)c1cccc(C=CC[O-])c1	57.8
[CH2]C(=O)C=CC(C=O)CC#N	[CH2-]C(=O)C=CC(C=O)CC#N	60.9
NCCOC(=S)[CH]C(N)=O	NCCOC(=S)[CH-]C(N)=O	66.4
CC(=O)C=C[C](C=O)CC#N	CC(=O)C=C[C-](C=O)CC#N	75.5
[NH]C(=O)CC(=S)OCCN	[NH-]C(=O)CC(=S)OCCN	79.2